Conformers (computed, isolated molecules, atoms numbered as in the SMILES, hydrogens last, ±0.1 kcal/mol)

C[S@@](=O)[C@H]1NC(=O)[C@@H]1c1ccc(Cl)cc1:

conformer: shape | energy above the lowest (kcal/mol)
- 1: C1-S2-C4-N5 -177°; C6-C8-C9-C10 136° | 0.00
- 2: C1-S2-C4-N5 73°; C6-C8-C9-C10 27° | 0.19
- 3: C1-S2-C4-N5 -175°; C6-C8-C9-C10 41° | 0.55
- 4: C1-S2-C4-N5 -52°; C6-C8-C9-C10 -148° | 1.18

C[S@@](=O)[C@H]1NC(=O)[C@H]1c1ccc(Cl)cc1:

- 1: C1-S2-C4-N5 -50°; C6-C8-C9-C10 -23° | 0.00
- 2: C1-S2-C4-N5 62°; C6-C8-C9-C10 -12° | 0.39
- 3: C1-S2-C4-N5 -169°; C6-C8-C9-C10 25° | 2.10

C[S@@](=O)C(=O)CCC(=O)C(=O)O:

- 1: C1-S2-C4-O5 68°; S2-C4-C6-C7 164°; C4-C6-C7-C8 -65°; C6-C7-C8-O9 -3°; C7-C8-C10-O11 1°; hydrogen bond O12-H···O9 2.04 Å | 0.00
- 2: C1-S2-C4-O5 54°; S2-C4-C6-C7 91°; C4-C6-C7-C8 -71°; C6-C7-C8-O9 111°; C7-C8-C10-O11 -5°; hydrogen bond O12-H···O9 2.08 Å | 0.85
- 3: C1-S2-C4-O5 69°; S2-C4-C6-C7 180°; C4-C6-C7-C8 -42°; C6-C7-C8-O9 147°; C7-C8-C10-O11 -2°; hydrogen bond O12-H···O9 1.98 Å | 0.89
- 4: C1-S2-C4-O5 55°; S2-C4-C6-C7 168°; C4-C6-C7-C8 45°; C6-C7-C8-O9 -140°; C7-C8-C10-O11 4°; hydrogen bond O12-H···O9 2.01 Å | 1.79
- 5: C1-S2-C4-O5 68°; S2-C4-C6-C7 161°; C4-C6-C7-C8 -65°; C6-C7-C8-O9 -2°; C7-C8-C10-O11 5° | 1.97

CCO[C@@]1(SC)[C@@H](F)[C@@]1(OCO)OC(F)(F)F:

- 1: C1-C2-O3-C4 178°; C2-O3-C4-S5 -71°; O3-C4-S5-C6 -71°; C7-C9-O10-C11 57°; C9-O10-C11-O12 57° | 0.00
- 2: C1-C2-O3-C4 176°; C2-O3-C4-S5 68°; O3-C4-S5-C6 63°; C7-C9-O10-C11 -149°; C9-O10-C11-O12 -92° | 0.85
- 3: C1-C2-O3-C4 -174°; C2-O3-C4-S5 -68°; O3-C4-S5-C6 104°; C7-C9-O10-C11 -143°; C9-O10-C11-O12 134° | 1.75
- 4: C1-C2-O3-C4 -178°; C2-O3-C4-S5 -70°; O3-C4-S5-C6 -69°; C7-C9-O10-C11 25°; C9-O10-C11-O12 57° | 2.05

CCO[C@@]1(SC)[C@H](F)[C@]1(OCO)OC(F)(F)F:

- 1: C1-C2-O3-C4 -178°; C2-O3-C4-S5 -69°; O3-C4-S5-C6 -70°; C7-C9-O10-C11 139°; C9-O10-C11-O12 -107°; hydrogen bond O12-H···O3 1.95 Å | 0.00
- 2: C1-C2-O3-C4 180°; C2-O3-C4-S5 69°; O3-C4-S5-C6 70°; C7-C9-O10-C11 -68°; C9-O10-C11-O12 85° | 1.53
- 3: C1-C2-O3-C4 -175°; C2-O3-C4-S5 -66°; O3-C4-S5-C6 -46°; C7-C9-O10-C11 127°; C9-O10-C11-O12 -111°; hydrogen bond O12-H···O3 2.02 Å | 3.21

CC#CC[SiH2]CC#N:

- 1: C3-C4-Si5-C6 -57°; C4-Si5-C6-C7 -57° | 0.00
- 2: C3-C4-Si5-C6 53°; C4-Si5-C6-C7 -78° | 0.46
- 3: C3-C4-Si5-C6 -55°; C4-Si5-C6-C7 -180° | 0.62
- 4: C3-C4-Si5-C6 178°; C4-Si5-C6-C7 55° | 0.95
- 5: C3-C4-Si5-C6 -180°; C4-Si5-C6-C7 180° | 1.68